**Proton affinities of Clc1nc(Br)c[nH]1 (computed, isolated molecules, 298.15 K, ±1.8 kJ/mol)**

ion formed: atom, proton affinity (kJ/mol)
Clc1[nH]cc(Br)[nH+]1: N, 900